Electron affinities of radicals, computed (gas phase, 298.15 K, ±0.02 eV)

| radical | anion | electron affinity (eV) |
| --- | --- | --- |
| NC(=O)c1coc(C[O])n1 | NC(=O)c1coc(C[O-])n1 | 2.560 |
| [NH]C(=O)c1coc(C2CC2)n1 | [NH-]C(=O)c1coc(C2CC2)n1 | 2.981 |
| [NH]C(=O)c1coc(CO)n1 | [NH-]C(=O)c1coc(CO)n1 | 3.208 |